Conformers (computed, isolated molecules, atoms numbered as in the SMILES, hydrogens last, machine-learned potential, ±0.4 kJ/mol)

CC(=O)/N=C/C(C)C:

conformer	shape	energy above the lowest (kJ/mol)
1	C1-C2-N4-C5 134°; N4-C5-C6-C7 -122°	0.00
2	C1-C2-N4-C5 180°; N4-C5-C6-C7 -119°	6.25

C=CC/C=C/C(=O)CCC:

conformer	shape	energy above the lowest (kJ/mol)
1	C1-C2-C3-C4 -116°; C2-C3-C4-C5 -118°; C4-C5-C6-O7 178°; C5-C6-C8-C9 -174°; C6-C8-C9-C10 72°	0.00
2	C1-C2-C3-C4 -117°; C2-C3-C4-C5 9°; C4-C5-C6-O7 1°; C5-C6-C8-C9 172°; C6-C8-C9-C10 -72°	0.32
3	C1-C2-C3-C4 10°; C2-C3-C4-C5 -118°; C4-C5-C6-O7 -179°; C5-C6-C8-C9 179°; C6-C8-C9-C10 -180°	0.49
4	C1-C2-C3-C4 115°; C2-C3-C4-C5 -8°; C4-C5-C6-O7 -180°; C5-C6-C8-C9 179°; C6-C8-C9-C10 -179°	0.73
5	C1-C2-C3-C4 116°; C2-C3-C4-C5 -9°; C4-C5-C6-O7 179°; C5-C6-C8-C9 -174°; C6-C8-C9-C10 72°	0.92

C=CC/C=C\C(=O)CCC:

conformer	shape	energy above the lowest (kJ/mol)
1	C1-C2-C3-C4 -114°; C2-C3-C4-C5 -91°; C4-C5-C6-O7 17°; C5-C6-C8-C9 179°; C6-C8-C9-C10 -179°	0.00
2	C1-C2-C3-C4 -117°; C2-C3-C4-C5 -122°; C4-C5-C6-O7 -17°; C5-C6-C8-C9 -171°; C6-C8-C9-C10 72°	2.56
3	C1-C2-C3-C4 116°; C2-C3-C4-C5 129°; C4-C5-C6-O7 17°; C5-C6-C8-C9 -173°; C6-C8-C9-C10 72°	2.83
4	C1-C2-C3-C4 115°; C2-C3-C4-C5 -101°; C4-C5-C6-O7 11°; C5-C6-C8-C9 178°; C6-C8-C9-C10 179°	3.00
5	C1-C2-C3-C4 -113°; C2-C3-C4-C5 -89°; C4-C5-C6-O7 16°; C5-C6-C8-C9 -74°; C6-C8-C9-C10 -63°	3.44

N#Cc1nncn1C(=O)[C@H](C(=O)O)C(=O)[C@H]1CCc2[nH]nnc2C1:

conformer	shape	energy above the lowest (kJ/mol)
1	C6-N7-C8-O9 8°; N7-C8-C10-C11 -174°; C8-C10-C11-O12 -75°; C10-C11-O13-H27 170°; C8-C10-C14-O15 13°	0.00
2	C6-N7-C8-O9 2°; N7-C8-C10-C11 -162°; C8-C10-C11-O12 -105°; C10-C11-O13-H27 -176°; C8-C10-C14-O15 -9°	5.98
3	C6-N7-C8-O9 -5°; N7-C8-C10-C11 -76°; C8-C10-C11-O12 176°; C10-C11-O13-H27 -180°; C8-C10-C14-O15 94°	8.69
4	C6-N7-C8-O9 -173°; N7-C8-C10-C11 -81°; C8-C10-C11-O12 75°; C10-C11-O13-H27 -7°; C8-C10-C14-O15 110°; hydrogen bond O13-H···O15 1.70 Å	15.16
5	C6-N7-C8-O9 -9°; N7-C8-C10-C11 -65°; C8-C10-C11-O12 0°; C10-C11-O13-H27 -180°; C8-C10-C14-O15 73°	16.68

N#Cc1nncn1C(=O)[C@H](C(=O)O)C(=O)[C@@H]1CCc2[nH]nnc2C1:

conformer	shape	energy above the lowest (kJ/mol)
1	C6-N7-C8-O9 6°; N7-C8-C10-C11 -165°; C8-C10-C11-O12 -103°; C10-C11-O13-H27 -177°; C8-C10-C14-O15 -8°	0.00
2	C6-N7-C8-O9 3°; N7-C8-C10-C11 -168°; C8-C10-C11-O12 -103°; C10-C11-O13-H27 -176°; C8-C10-C14-O15 6°	2.64
3	C6-N7-C8-O9 -8°; N7-C8-C10-C11 -65°; C8-C10-C11-O12 -5°; C10-C11-O13-H27 179°; C8-C10-C14-O15 103°	5.28
4	C6-N7-C8-O9 173°; N7-C8-C10-C11 -160°; C8-C10-C11-O12 -116°; C10-C11-O13-H27 -179°; C8-C10-C14-O15 -120°	9.32
5	C6-N7-C8-O9 -166°; N7-C8-C10-C11 47°; C8-C10-C11-O12 -130°; C10-C11-O13-H27 -180°; C8-C10-C14-O15 22°	10.83

COC[C@](OC(F)(F)F)(Sc1nc(F)ns1)B(O)OC(=O)OC:

conformer	shape	energy above the lowest (kJ/mol)
1	C1-O2-C3-C4 177°; O2-C3-C4-O5 -67°; C3-C4-O5-C6 -41°; C4-O5-C6-F7 -166°; C3-C4-S10-C11 -158°; hydrogen bond O18-H···O21 1.88 Å	0.00
2	C1-O2-C3-C4 173°; O2-C3-C4-O5 164°; C3-C4-O5-C6 67°; C4-O5-C6-F7 40°; C3-C4-S10-C11 176°; hydrogen bond O18-H···O21 1.87 Å	29.44
3	C1-O2-C3-C4 174°; O2-C3-C4-O5 -77°; C3-C4-O5-C6 59°; C4-O5-C6-F7 161°; C3-C4-S10-C11 -169°; hydrogen bond O18-H···O21 1.86 Å	32.34